Bond dissociation enthalpies (computed, isolated molecules, 298.15 K, ±2 kJ/mol):

CC(C)c1coc(C(N)=O)n1

bond: radicals formed; bond dissociation enthalpy (kJ/mol)
- C-C: [CH3] (methyl radical) + C[CH]c1coc(C(N)=O)n1; 329
- C-H: C[C](C)c1coc(C(N)=O)n1 + [H] (hydrogen atom); 364
- C-H: [CH2]C(C)c1coc(C(N)=O)n1 + [H] (hydrogen atom); 430
- C-N: CC(C)c1coc([C]=O)n1 + [NH2] (amino radical); 433
- C-C: CC(C)c1co[c]n1 + N[C]=O; 448
- C-C: C[CH]C (isopropyl radical) + NC(=O)c1n[c]co1; 461
- N-H: CC(C)c1coc(C([NH])=O)n1 + [H] (hydrogen atom); 484
- C-H: CC(C)c1[c]oc(C(N)=O)n1 + [H] (hydrogen atom); 508

CSc1cocc1Cl

- C-S: [CH3] (methyl radical) + [S]c1cocc1Cl; 276
- C-S: C[S] + Clc1[c]coc1; 395
- C-H: [CH2]Sc1cocc1Cl + [H] (hydrogen atom); 399
- C-Cl: CSc1[c]coc1 + [Cl] (chlorine atom); 426
- C-H: CSc1[c]occ1Cl + [H] (hydrogen atom); 505
- C-H: CSc1co[c]c1Cl + [H] (hydrogen atom); 506

O=C(CO)Nc1cccc(C(F)(F)F)c1

- C-H: O=C([CH]O)Nc1cccc(C(F)(F)F)c1 + [H] (hydrogen atom); 353
- C-C: O=[C]Nc1cccc(C(F)(F)F)c1 + [CH2]O; 360
- C-N: O=[C]CO + [NH]c1cccc(C(F)(F)F)c1; 363
- C-O: [CH2]C(=O)Nc1cccc(C(F)(F)F)c1 + [OH] (hydroxyl radical); 383
- N-H: O=C(CO)[N]c1cccc(C(F)(F)F)c1 + [H] (hydrogen atom); 410
- O-H: [O]CC(=O)Nc1cccc(C(F)(F)F)c1 + [H] (hydrogen atom); 441
- C-C: O=C(CO)Nc1c[c]ccc1 + F[C](F)F; 462
- C-N: [NH]C(=O)CO + FC(F)(F)c1c[c]ccc1; 466
- C-H: O=C(CO)Nc1c[c]cc(C(F)(F)F)c1 + [H] (hydrogen atom); 474
- C-H: O=C(CO)Nc1[c]ccc(C(F)(F)F)c1 + [H] (hydrogen atom); 476
- C-H: O=C(CO)Nc1[c]c(C(F)(F)F)ccc1 + [H] (hydrogen atom); 480
- C-H: O=C(CO)Nc1cc[c]c(C(F)(F)F)c1 + [H] (hydrogen atom); 481
- C-F: O=C(CO)Nc1cccc([C](F)F)c1 + [F] (fluorine atom); 501

CSCc1ccc(N)cc1

- C-S: C[S] + [CH2]c1ccc(N)cc1; 254
- C-S: [CH3] (methyl radical) + Nc1ccc(C[S])cc1; 311
- C-H: CS[CH]c1ccc(N)cc1 + [H] (hydrogen atom); 351
- N-H: CSCc1ccc([NH])cc1 + [H] (hydrogen atom); 378
- C-H: [CH2]SCc1ccc(N)cc1 + [H] (hydrogen atom); 393
- C-C: [CH2]SC + Nc1cc[c]cc1; 405
- C-N: CSCc1cc[c]cc1 + [NH2] (amino radical); 436
- C-H: CSCc1[c]cc(N)cc1 + [H] (hydrogen atom); 473
- C-H: CSCc1c[c]c(N)cc1 + [H] (hydrogen atom); 473